Reaction enthalpies from bond strengths, computed (isolated molecules, 298.15 K, bond dissociation enthalpies in kcal/mol, ±0.5 kcal/mol):

CSCC(O)COC(C)=O + F (hydrogen fluoride) -> CF (fluoromethane) + CC(=O)OCC(O)CS
Broken: C-S in CSCC(O)COC(C)=O 73.2, F-H in F (hydrogen fluoride) 136.3
Formed: C-F in CF (fluoromethane) 110.3, S-H in CC(=O)OCC(O)CS 88.0
ΔH = 209.5 - 198.3 = 11.2 kcal/mol